Computed tautomers (gas phase, 298.15 K, machine-learned potential, ±0.03 eV):

| tautomer A | tautomer B | ΔH (A to B) (eV) | ΔG (A to B) (eV) | B at equilibrium (%) |
| --- | --- | --- | --- | --- |
| COc1c[nH]c2cc(OC(C)=O)ccc12 | C=C(O)Oc1ccc2c(OC)c[nH]c2c1 | 1.039 | 1.060 | <1 |
| COc1ccc2c(C(=O)O)c[nH]c2c1 | COc1ccc2c(c1)N=CC2=C(O)O | 1.244 | 1.226 | <1 |
| COc1ccc2c(C(=O)O)c[nH]c2c1 | COc1ccc2c(c1)N=CC2C(=O)O | 0.710 | 0.703 | <1 |
| COc1ccc2c(O)c[nH]c2c1 | COc1ccc2c(c1)=NCC=2O | 0.746 | 0.799 | <1 |
| COc1ccc2c(O)c[nH]c2c1 | COc1ccc2c(c1)NCC2=O | -0.241 | -0.187 | >99 |